# Conformers, computed (gas phase, atoms numbered as in the SMILES, hydrogens last, from a machine-learned potential, ±0.1 kcal/mol)

## N#C[C@]1(F)C[C@@H]([N+](=O)[O-])CC[C@H]1C(=O)O

conformer	shape	ΔE (kcal/mol)
1	C5-C6-N7-O8 132°; C11-C12-C13-O14 17°; C12-C13-O15-H24 -177°; C2 on C3 equatorial; F4 on C3 axial; N7 on C6 axial; C13 on C12 equatorial	0.00
2	C5-C6-N7-O8 -53°; C11-C12-C13-O14 -55°; C12-C13-O15-H24 179°; C2 on C3 equatorial; F4 on C3 axial; N7 on C6 axial; C13 on C12 equatorial	0.23
3	C5-C6-N7-O8 46°; C11-C12-C13-O14 3°; C12-C13-O15-H24 -178°	3.70
4	C5-C6-N7-O8 -109°; C11-C12-C13-O14 -116°; C12-C13-O15-H24 180°	3.99
5	C5-C6-N7-O8 -133°; C11-C12-C13-O14 -165°; C12-C13-O15-H24 178°	5.33

## N#C[C@]1(F)C[C@H]2[C@@H](C[C@@H]2N)C[C@H]1S(=O)(=O)NC1COC1

conformer	shape	ΔE (kcal/mol)
1	C8-C9-N10-H28 -61°; C11-C12-S13-O14 -75°; C12-S13-N16-C17 -104°; S13-N16-C17-C18 -98°; C2 on C3 equatorial; F4 on C3 axial; C9 on C6 equatorial; C8 on C7 equatorial; S13 on C12 equatorial	0.00
2	C8-C9-N10-H28 -177°; C11-C12-S13-O14 -81°; C12-S13-N16-C17 96°; S13-N16-C17-C18 -173°; C2 on C3 equatorial; F4 on C3 axial; C9 on C6 equatorial; C8 on C7 equatorial; S13 on C12 equatorial	0.87
3	C8-C9-N10-H28 76°; C11-C12-S13-O14 169°; C12-S13-N16-C17 -115°; S13-N16-C17-C18 171°; C2 on C3 equatorial; F4 on C3 axial; C9 on C6 equatorial; C8 on C7 equatorial; S13 on C12 equatorial	1.48
4	C8-C9-N10-H28 -177°; C11-C12-S13-O14 171°; C12-S13-N16-C17 109°; S13-N16-C17-C18 81°; C2 on C3 equatorial; F4 on C3 axial; C9 on C6 equatorial; C8 on C7 equatorial; S13 on C12 equatorial	1.81
5	C8-C9-N10-H28 77°; C11-C12-S13-O14 -55°; C12-S13-N16-C17 -141°; S13-N16-C17-C18 173°; C2 on C3 equatorial; F4 on C3 axial; C9 on C6 equatorial; C8 on C7 equatorial; S13 on C12 equatorial	2.31

## N#C[C@]1(N(N)C(F)(F)F)CCN(CC=O)S1

conformer	shape	ΔE (kcal/mol)
1	C2-C3-N4-N5 175°; C3-N4-N5-H17 -84°; C3-N4-C6-F7 -67°; C11-N12-C13-C14 177°; N12-C13-C14-O15 -145°	0.00
2	C2-C3-N4-N5 74°; C3-N4-N5-H17 -92°; C3-N4-C6-F7 -165°; C11-N12-C13-C14 73°; N12-C13-C14-O15 -7°	0.58
3	C2-C3-N4-N5 50°; C3-N4-N5-H17 -41°; C3-N4-C6-F7 51°; C11-N12-C13-C14 -174°; N12-C13-C14-O15 -147°	3.44
4	C2-C3-N4-N5 -173°; C3-N4-N5-H17 157°; C3-N4-C6-F7 -59°; C11-N12-C13-C14 -74°; N12-C13-C14-O15 145°	4.57
5	C2-C3-N4-N5 -148°; C3-N4-N5-H17 147°; C3-N4-C6-F7 -34°; C11-N12-C13-C14 62°; N12-C13-C14-O15 -4°; hydrogen bond N5-H···O15 2.11 Å	4.74

## N#C[C@]1(N)C[C@H](F)CC[C@H]1NS(=O)(=O)c1nnon1

conformer	shape	ΔE (kcal/mol)
1	C2-C3-N4-H20 -49°; C9-C10-N11-S12 -104°; C10-N11-S12-O13 170°; N11-S12-C15-N16 -81°; C2 on C3 equatorial; N4 on C3 axial; F7 on C6 equatorial; N11 on C10 equatorial	0.00
2	C2-C3-N4-H20 -170°; C9-C10-N11-S12 -102°; C10-N11-S12-O13 39°; N11-S12-C15-N16 75°; C2 on C3 equatorial; N4 on C3 axial; F7 on C6 equatorial; N11 on C10 equatorial	0.13
3	C2-C3-N4-H20 52°; C9-C10-N11-S12 -112°; C10-N11-S12-O13 152°; N11-S12-C15-N16 -56°; C2 on C3 equatorial; N4 on C3 axial; F7 on C6 equatorial; N11 on C10 equatorial	2.47
4	C2-C3-N4-H20 -163°; C9-C10-N11-S12 -80°; C10-N11-S12-O13 17°; N11-S12-C15-N16 167°; C2 on C3 equatorial; N4 on C3 axial; F7 on C6 equatorial; N11 on C10 equatorial	2.78
5	C2-C3-N4-H20 -65°; C9-C10-N11-S12 56°; C10-N11-S12-O13 -27°; N11-S12-C15-N16 -132°; C2 on C3 equatorial; N4 on C3 axial; F7 on C6 equatorial; N11 on C10 equatorial	4.36

## N#C[C@]1(N)C[C@@H](F)CC[C@@H]1NS(=O)(=O)c1nnon1

conformer	shape	ΔE (kcal/mol)
1	C2-C3-N4-H20 65°; C9-C10-N11-S12 123°; C10-N11-S12-O13 171°; N11-S12-C15-N16 176°; C2 on C3 axial; N4 on C3 equatorial; F7 on C6 equatorial; N11 on C10 equatorial	0.00
2	C2-C3-N4-H20 179°; C9-C10-N11-S12 148°; C10-N11-S12-O13 -20°; N11-S12-C15-N16 -127°; C2 on C3 axial; N4 on C3 equatorial; F7 on C6 equatorial; N11 on C10 equatorial	0.58
3	C2-C3-N4-H20 -72°; C9-C10-N11-S12 132°; C10-N11-S12-O13 153°; N11-S12-C15-N16 -175°; C2 on C3 axial; N4 on C3 equatorial; F7 on C6 equatorial; N11 on C10 equatorial	1.74
4	C2-C3-N4-H20 -74°; C9-C10-N11-S12 -40°; C10-N11-S12-O13 26°; N11-S12-C15-N16 157°; C2 on C3 axial; N4 on C3 equatorial; F7 on C6 equatorial; N11 on C10 equatorial; hydrogen bond N4-H···N19 2.30 Å	1.80

## N#C[C@]1(N)CCC[C@@H]1OC(=O)C=O

conformer	shape	ΔE (kcal/mol)
1	C2-C3-N4-H14 53°; C7-C8-O9-C10 146°; C8-O9-C10-O11 -5°; O9-C10-C12-O13 2°	0.00
2	C2-C3-N4-H14 -60°; C7-C8-O9-C10 76°; C8-O9-C10-O11 -2°; O9-C10-C12-O13 -6°	1.00
3	C2-C3-N4-H14 -179°; C7-C8-O9-C10 76°; C8-O9-C10-O11 -1°; O9-C10-C12-O13 -8°	2.95
4	C2-C3-N4-H14 55°; C7-C8-O9-C10 -60°; C8-O9-C10-O11 -1°; O9-C10-C12-O13 -8°	3.24
5	C2-C3-N4-H14 -65°; C7-C8-O9-C10 148°; C8-O9-C10-O11 -3°; O9-C10-C12-O13 6°	3.37